## Bonds broken and formed (calculated, gas phase, 298.15 K, bond dissociation enthalpies in kJ/mol, from a machine-learned potential, ±2 kJ/mol)

CC(=O)Cc1ccncc1 + methane (C) → 2-butanone (CCC(C)=O) + pyridine (c1ccncc1)
Broken: C-C in CC(=O)Cc1ccncc1 402.9, C-H in methane (C) 438.0
Formed: C-C in 2-butanone (CCC(C)=O) 353.8, C-H in pyridine (c1ccncc1) 468.2
ΔH = 840.9 - 822.0 = 18.9 kJ/mol

CC(=O)NCC(=O)CC(=O)O + bromine (BrBr) → O=C(O)CBr + CC(=O)NCC(=O)Br
Broken: C-C in CC(=O)NCC(=O)CC(=O)O 334.7, Br-Br in bromine (BrBr) 192.5
Formed: C-Br in O=C(O)CBr 259.6, C-Br in CC(=O)NCC(=O)Br 291.9
ΔH = 527.2 - 551.5 = -24.3 kJ/mol